Calculated isomers (isolated molecules, 298.15 K, machine-learned potential, ±0.2 kcal/mol)

C7H10BrF3:

isomer: relative enthalpy (kcal/mol)
- FC(F)(F)[C@H]1CCC[C@@H](Br)C1: 0.3
- FC(F)(F)[C@H]1CCC[C@H](Br)C1: 0.0

C6H13NO:

- C/C=C\OCN(C)C: 0.7
- C/C=C/OCN(C)C: 0.0